## Calculated geometry (gas phase, Å, at the energy minimum)

### FC(F)(F)[C@]1(Cl)CCOC1, C5H6ClF3O

16
FC(F)(F)[C@]1(Cl)CCOC1 C5H6ClF3O
F 1.05 -1.76 -1.77
C 0.05 0.05 -0.63
H -1.51 1.52 -0.29
C 0.37 0.88 1.57
H -2.10 -0.15 -0.13
H 2.04 0.39 0.20
H 0.69 0.67 2.59
H 0.51 1.95 1.36
F -0.99 -1.30 -2.27
Cl 0.53 1.21 -1.90
H 1.17 -0.99 0.89
C -0.10 -1.31 -1.28
F -0.53 -2.20 -0.38
C -1.26 0.51 0.06
C 1.07 0.03 0.52
O -0.99 0.52 1.45

Rotational constants (GHz): 1.537, 1.082, 0.863

### CS[C@H]1C[C@H](N(C)C)CO1, C7H15NOS

25
CS[C@H]1C[C@H](N(C)C)CO1 C7H15NOS
H -0.30 -1.54 1.34
H -2.67 -0.98 1.02
H -0.16 0.83 1.01
C 0.42 0.64 -1.08
C -2.73 0.10 0.93
H -3.77 0.36 0.72
C 3.89 -1.03 0.04
H -0.90 -1.79 -0.32
C -0.49 0.28 0.11
O 1.22 -0.51 -1.37
H 1.07 1.48 -0.85
S 2.40 -0.89 1.04
C -2.08 2.01 -0.31
C 1.19 -1.36 -0.25
H 3.80 -0.39 -0.84
H -0.16 0.85 -1.97
C -0.22 -1.22 0.31
N -1.89 0.57 -0.16
H 4.72 -0.69 0.65
H -2.45 0.55 1.89
H -1.78 2.56 0.59
H -1.49 2.38 -1.15
H -3.12 2.22 -0.52
H 4.06 -2.06 -0.26
H 1.43 -2.36 -0.60

Rotational constants (GHz): 2.599, 0.612, 0.568

### CS[C@H]1C[C@@H](N(C)C)CO1, C7H15NOS

25
CS[C@H]1C[C@@H](N(C)C)CO1 C7H15NOS
C -0.92 -0.02 0.74
H 0.51 1.60 0.71
C -1.67 0.13 -0.60
C 1.41 -0.07 2.56
H -2.33 -0.45 -3.32
H 2.19 -0.64 3.05
H -2.55 0.76 -0.54
H -3.89 -0.37 -2.45
H 1.22 1.11 -1.56
C 2.84 0.28 0.70
C 0.53 0.42 -1.07
H 3.61 -0.26 1.24
C -3.02 -0.99 -2.68
H 0.78 -0.61 -1.36
H 2.98 0.11 -0.36
C 0.48 0.53 0.45
H 2.97 1.36 0.90
H 0.45 -0.46 2.89
S -2.19 -1.51 -1.17
H 1.49 0.98 2.89
O -0.78 0.76 -1.49
N 1.53 -0.20 1.12
H -0.84 -1.07 1.02
H -1.43 0.51 1.54
H -3.36 -1.89 -3.19

Rotational constants (GHz): 2.674, 0.590, 0.543